# Bond dissociation enthalpies of O=[N+]([O-])c1cnns1 (calculated, gas phase, 298.15 K, from a machine-learned potential, ±1.9 kJ/mol)

bond: radicals formed | bond dissociation enthalpy (kJ/mol)
C-H: O=[N+]([O-])c1[c]nns1 + [H] | 497
C-N: O=[N+][O-] + [c]1cnns1 | 286